Conformers, computed (gas phase, atoms numbered as in the SMILES, hydrogens last, from a machine-learned potential, ±0.4 kJ/mol):

Cc1ccc(CC(=C=O)CCl)cc1:

| conformer | shape | relative energy (kJ/mol) |
| --- | --- | --- |
| 1 | C4-C5-C6-C7 -100°; C5-C6-C7-C8 -125°; C6-C7-C10-Cl11 66° | 0.00 |
| 2 | C4-C5-C6-C7 -85°; C5-C6-C7-C8 -4°; C6-C7-C10-Cl11 68° | 3.26 |
| 3 | C4-C5-C6-C7 102°; C5-C6-C7-C8 -2°; C6-C7-C10-Cl11 -68° | 3.44 |

CNC#C[C@H]1CC[C@@H](Oc2cc(C)ccc2C)[C@@](CN)(CO)N1:

| conformer | shape | relative energy (kJ/mol) |
| --- | --- | --- |
| 1 | C7-C8-O9-C10 -79°; C8-O9-C10-C11 -3°; C8-C18-C19-N20 -60°; C18-C19-N20-H45 -42°; C8-C18-C21-O22 164°; C4 on C5 axial; O9 on C8 equatorial; C19 on C18 equatorial; C21 on C18 axial | 0.00 |
| 2 | C7-C8-O9-C10 -145°; C8-O9-C10-C11 -121°; C8-C18-C19-N20 -57°; C18-C19-N20-H45 -153°; C8-C18-C21-O22 170°; C4 on C5 axial; O9 on C8 equatorial; C19 on C18 equatorial; C21 on C18 axial; hydrogen bond O22-H···N23 2.17 Å | 7.10 |
| 3 | C7-C8-O9-C10 -80°; C8-O9-C10-C11 0°; C8-C18-C19-N20 -64°; C18-C19-N20-H45 -152°; C8-C18-C21-O22 54°; C4 on C5 axial; O9 on C8 equatorial; C19 on C18 equatorial; C21 on C18 axial; hydrogen bond N23-H···N20 2.20 Å | 11.98 |
| 4 | C7-C8-O9-C10 -80°; C8-O9-C10-C11 0°; C8-C18-C19-N20 -64°; C18-C19-N20-H45 84°; C8-C18-C21-O22 165°; hydrogen bond O22-H···N23 2.06 Å; hydrogen bond N23-H···N20 2.28 Å | 17.69 |
| 5 | C7-C8-O9-C10 -142°; C8-O9-C10-C11 -120°; C8-C18-C19-N20 -54°; C18-C19-N20-H45 63°; C8-C18-C21-O22 170°; C4 on C5 axial; O9 on C8 equatorial; C19 on C18 equatorial; C21 on C18 axial; hydrogen bond O22-H···N23 2.21 Å | 24.74 |

C/C(=C/S)CC#N:

| conformer | shape | relative energy (kJ/mol) |
| --- | --- | --- |
| 1 | C2-C3-S4-H12 150°; C1-C2-C5-C6 -65° | 0.00 |
| 2 | C2-C3-S4-H12 -40°; C1-C2-C5-C6 -95° | 2.72 |
| 3 | C2-C3-S4-H12 39°; C1-C2-C5-C6 -33° | 6.06 |

C[C@]12CSCC[C@H]1CS[C@H]([N+](=O)[O-])C2:

| conformer | shape | relative energy (kJ/mol) |
| --- | --- | --- |
| 1 | S9-C10-N11-O12 167°; C1 on C2 equatorial; C14 on C2 axial; C8 on C7 equatorial; C1 on C2 axial; C3 on C2 equatorial; C6 on C7 axial; N11 on C10 axial | 0.00 |
| 2 | S9-C10-N11-O12 -13°; C1 on C2 axial; C14 on C2 equatorial; C8 on C7 axial; C1 on C2 equatorial; C3 on C2 axial; C6 on C7 equatorial; N11 on C10 equatorial | 13.04 |
| 3 | S9-C10-N11-O12 161° | 19.78 |
| 4 | S9-C10-N11-O12 116° | 22.20 |
| 5 | S9-C10-N11-O12 -99° | 29.40 |

C[C@]12CSCC[C@H]1CS[C@@H]([N+](=O)[O-])C2:

| conformer | shape | relative energy (kJ/mol) |
| --- | --- | --- |
| 1 | S9-C10-N11-O12 -112° | 0.00 |
| 2 | S9-C10-N11-O12 68° | 3.89 |
| 3 | S9-C10-N11-O12 -165° | 5.05 |
| 4 | S9-C10-N11-O12 -21° | 13.70 |

COC(=O)NC(=S)NOC(F)(F)F:

| conformer | shape | relative energy (kJ/mol) |
| --- | --- | --- |
| 1 | C1-O2-C3-O4 0°; O2-C3-N5-C6 177°; C3-N5-C6-S7 -168°; N5-C6-N8-O9 -163°; C6-N8-O9-C10 -118°; hydrogen bond N8-H···O4 1.88 Å | 0.00 |
| 2 | C1-O2-C3-O4 -1°; O2-C3-N5-C6 -1°; C3-N5-C6-S7 172°; N5-C6-N8-O9 163°; C6-N8-O9-C10 119° | 19.36 |
| 3 | C1-O2-C3-O4 1°; O2-C3-N5-C6 -175°; C3-N5-C6-S7 1°; N5-C6-N8-O9 -30°; C6-N8-O9-C10 128° | 19.74 |
| 4 | C1-O2-C3-O4 -178°; O2-C3-N5-C6 177°; C3-N5-C6-S7 -167°; N5-C6-N8-O9 -164°; C6-N8-O9-C10 -117°; hydrogen bond N8-H···O4 1.84 Å | 30.76 |